Bond dissociation enthalpies, computed (gas phase, 298.15 K, ±2 kJ/mol)

CCC(Cl)C1CC1

bond,radicals formed,bond dissociation enthalpy (kJ/mol)
C-H,CCC(Cl)C1[CH]C1 + [H],456
C-H,CCC(Cl)[C]1CC1 + [H],443
C-H,[CH2]CC(Cl)C1CC1 + [H],426
C-H,C[CH]C(Cl)C1CC1 + [H],413
C-C,CC[CH]Cl + [CH]1CC1,409
C-H,CC[C](Cl)C1CC1 + [H],397
C-C,[CH3] + [CH2]C(Cl)C1CC1,377
C-C,[CH2]C + Cl[CH]C1CC1,360
C-Cl,CC[CH]C1CC1 + [Cl],353

CC(C)C1CC(C#N)CCC1Cl

bond,radicals formed,bond dissociation enthalpy (kJ/mol)
C-C,CC(C)C1C[CH]CCC1Cl + [C]#N,504
C-H,[CH2]C(C)C1CC(C#N)CCC1Cl + [H],423
C-H,CC(C)C1CC(C#N)[CH]CC1Cl + [H],423
C-H,CC(C)C1[CH]C(C#N)CCC1Cl + [H],420
C-H,CC(C)C1CC(C#N)C[CH]C1Cl + [H],414
C-H,CC(C)C1CC(C#N)CC[C]1Cl + [H],407
C-H,C[C](C)C1CC(C#N)CCC1Cl + [H],405
C-H,CC(C)[C]1CC(C#N)CCC1Cl + [H],399
C-H,CC(C)C1C[C](C#N)CCC1Cl + [H],380
C-C,[CH3] + C[CH]C1CC(C#N)CCC1Cl,366
C-Cl,CC(C)C1[CH]CCC(C#N)C1 + [Cl],361
C-C,C[CH]C + N#CC1C[CH]C(Cl)CC1,359

COC1=NOCC1

bond,radicals formed,bond dissociation enthalpy (kJ/mol)
C-O,C[O] + [C]1=NOCC1,446
C-H,[CH2]OC1=NOCC1 + [H],418
C-H,COC1=NO[CH]C1 + [H],389
C-H,COC1=NOC[CH]1 + [H],361
C-O,[CH3] + [O]C1=NOCC1,243

O=C(O)Cc1cccnc1C(F)F

bond,radicals formed,bond dissociation enthalpy (kJ/mol)
C-H,O=C(O)Cc1c[c]cnc1C(F)F + [H],476
C-H,O=C(O)Cc1[c]ccnc1C(F)F + [H],472
O-H,[O]C(=O)Cc1cccnc1C(F)F + [H],460
C-O,O=[C]Cc1cccnc1C(F)F + [OH],457
C-F,O=C(O)Cc1cccnc1[CH]F + [F],455
C-H,O=C(O)Cc1cc[c]nc1C(F)F + [H],454
C-C,O=C(O)Cc1[c]nccc1 + F[CH]F,423
C-C,[CH2]C(=O)O + FC(F)c1[c]cccn1,417
C-H,O=C(O)Cc1cccnc1[C](F)F + [H],404
C-H,O=C(O)[CH]c1cccnc1C(F)F + [H],359
C-C,O=[C]O + [CH2]c1cccnc1C(F)F,336

CC1CCC(Cl)CC1

bond,radicals formed,bond dissociation enthalpy (kJ/mol)
C-H,[CH2]C1CCC(Cl)CC1 + [H],426
C-H,CC1[CH]CC(Cl)CC1 + [H],415
C-H,CC1C[CH]C(Cl)CC1 + [H],411
C-H,C[C]1CCC(Cl)CC1 + [H],408
C-H,CC1CC[C](Cl)CC1 + [H],404
C-C,[CH3] + ClC1CC[CH]CC1,375
C-Cl,CC1CC[CH]CC1 + [Cl],361

C=C(COC=COC)c1ccc(Cl)cc1

bond,radicals formed,bond dissociation enthalpy (kJ/mol)
C-C,C=[C]COC=COC + Clc1cc[c]cc1,485
C-H,C=C(COC=COC)c1c[c]c(Cl)cc1 + [H],479
C-H,C=C(COC=COC)c1[c]cc(Cl)cc1 + [H],470
C-H,[CH]=C(COC=COC)c1ccc(Cl)cc1 + [H],469
C-H,C=C(COC=[C]OC)c1ccc(Cl)cc1 + [H],454
C-H,C=C(CO[C]=COC)c1ccc(Cl)cc1 + [H],449
C-H,[CH2]OC=COCC(=C)c1ccc(Cl)cc1 + [H],411
C-Cl,C=C(COC=COC)c1cc[c]cc1 + [Cl],406
C-O,C=C(C[O])c1ccc(Cl)cc1 + [CH]=COC,405
C-O,[CH]=COCC(=C)c1ccc(Cl)cc1 + C[O],403
C-C,C=[C]c1ccc(Cl)cc1 + [CH2]OC=COC,380
C-H,C=C([CH]OC=COC)c1ccc(Cl)cc1 + [H],347
C-O,C=C(COC=C[O])c1ccc(Cl)cc1 + [CH3],221
C-O,[CH2]C(=C)c1ccc(Cl)cc1 + COC=C[O],172

CC=Cc1cccc(C(C)=O)c1

bond,radicals formed,bond dissociation enthalpy (kJ/mol)
C-C,[CH]=CC + CC(=O)c1c[c]ccc1,489
C-H,CC=Cc1c[c]cc(C(C)=O)c1 + [H],472
C-H,CC=Cc1cc[c]c(C(C)=O)c1 + [H],469
C-H,CC=Cc1[c]ccc(C(C)=O)c1 + [H],469
C-H,CC=Cc1[c]c(C(C)=O)ccc1 + [H],465
C-H,C[C]=Cc1cccc(C(C)=O)c1 + [H],451
C-H,CC=[C]c1cccc(C(C)=O)c1 + [H],437
C-C,[CH3] + [CH]=Cc1cccc(C(C)=O)c1,430
C-C,CC=Cc1c[c]ccc1 + C[C]=O,409
C-H,[CH2]C(=O)c1cccc(C=CC)c1 + [H],404
C-C,CC=Cc1cccc([C]=O)c1 + [CH3],355
C-H,[CH2]C=Cc1cccc(C(C)=O)c1 + [H],348